Enthalpies of isomers, calculated (isolated molecules, 298.15 K)

**C10H10N2O2 (±1 kJ/mol)**

isomer,enthalpy above the lowest of these (kJ/mol)
Nc1ccc(/C=C/C=C/[N+](=O)[O-])cc1,0.0
Nc1ccc(/C=C\C=C\[N+](=O)[O-])cc1,11.4
Nc1ccc(/C=C/C=C\[N+](=O)[O-])cc1,7.0
Nc1ccc(/C=C\C=C/[N+](=O)[O-])cc1,21.2

**C14H16O (±1 kJ/mol)**

isomer,enthalpy above the lowest of these (kJ/mol)
C(=C/[C@@H]1C[C@@H]1Oc1ccccc1)/C1CC1,5.4
C(=C/[C@@H]1C[C@H]1Oc1ccccc1)/C1CC1,0.0
C(=C\[C@@H]1C[C@H]1Oc1ccccc1)/C1CC1,3.7
C(=C\[C@@H]1C[C@@H]1Oc1ccccc1)/C1CC1,1.6

**C12H13N (±2 kJ/mol)**

isomer,enthalpy above the lowest of these (kJ/mol)
C=Cc1c[nH]c2cc(CC)ccc12,71.1
Cc1ccc2c(C3CC3)c[nH]c2c1,105.1
N#CCc1ccc(C2CCC2)cc1,140.9
CC(C)c1ccc2ccccc2n1,6.2
N#CCc1cccc(C2CCC2)c1,137.8
CC(C)c1ccc2cccnc2c1,15.4
CCc1ccc2ccc(C)cc2n1,0.0
CCc1ccc2ccc(C)nc2c1,0.0

**C12H9ClO3 (±1.1 kJ/mol)**

isomer,enthalpy above the lowest of these (kJ/mol)
C=C/C=C(/C(=O)O)C(=O)c1ccc(Cl)cc1,4.1
C=C/C=C(\C(=O)O)C(=O)c1ccc(Cl)cc1,0.0